## Enthalpies of isomers, calculated (gas phase, 298.15 K, ±0.2 kcal/mol)

### C13H24O3SSi

| isomer | relative enthalpy (kcal/mol) |
| --- | --- |
| COCOC(=O)[C@H]1C[C@]2([Si](C)(C)C)CCC[C@@H]2S1 | 0.0 |
| COCOC(=O)[C@H]1C[C@@]2([Si](C)(C)C)CCC[C@H]2S1 | 0.8 |
| COCOC(=O)[C@H]1C[C@]2([Si](C)(C)C)CCC[C@H]2S1 | 12.9 |

### C8H15NO3

| isomer | relative enthalpy (kcal/mol) |
| --- | --- |
| COO[C@H]1CCC[C@H](C(N)=O)C1 | 0.0 |
| COO[C@H]1CCC[C@@H](C(N)=O)C1 | 0.5 |

### C9H10N2O2

| isomer | relative enthalpy (kcal/mol) |
| --- | --- |
| O=[N+]([O-])C/N=C/Cc1ccccc1 | 0.0 |
| O=[N+]([O-])C/N=C\Cc1ccccc1 | 3.6 |

### C5H7NO3

| isomer | relative enthalpy (kcal/mol) |
| --- | --- |
| C/C(=C/C(N)=O)C(=O)O | 0.0 |
| C/C(=C\C(N)=O)C(=O)O | 0.5 |